Calculated bond dissociation enthalpy by substituent (gas phase, 298.15 K, machine-learned potential, ±2 kJ/mol)

substituent: molecule | product | bond dissociation enthalpy (kJ/mol)
- cyano: N#CCC(=O)c1cccc(CN)c1 | N#CCC(=O)c1c[c]cc(CN)c1 + [H] | 472
- cyclopropyl: NCc1cccc(C(=O)CC2CC2)c1 | NCc1c[c]cc(C(=O)CC2CC2)c1 + [H] | 471
- acetamido: CC(=O)NCC(=O)c1cccc(CN)c1 | CC(=O)NCC(=O)c1c[c]cc(CN)c1 + [H] | 472
- aminomethyl: NCCC(=O)c1cccc(CN)c1 | NCCC(=O)c1c[c]cc(CN)c1 + [H] | 471
- phenyl: NCc1cccc(C(=O)Cc2ccccc2)c1 | NCc1c[c]cc(C(=O)Cc2ccccc2)c1 + [H] | 471
- methylthio: CSCC(=O)c1cccc(CN)c1 | CSCC(=O)c1c[c]cc(CN)c1 + [H] | 471
- benzyl: NCc1cccc(C(=O)CCc2ccccc2)c1 | NCc1c[c]cc(C(=O)CCc2ccccc2)c1 + [H] | 471
- trifluoromethyl: NCc1cccc(C(=O)CC(F)(F)F)c1 | NCc1c[c]cc(C(=O)CC(F)(F)F)c1 + [H] | 472

- isopropyl: CCC(CC=O)C(C)C | C[CH]C(CC=O)C(C)C + [H] | 409
- carbamoyl: CCC(CC=O)C(N)=O | C[CH]C(CC=O)C(N)=O + [H] | 418
- bromo: CCC(Br)CC=O | C[CH]C(Br)CC=O + [H] | 405
- H: CCCCC=O | C[CH]CCC=O + [H] | 413
- silyl: CCC([SiH3])CC=O | C[CH]C([SiH3])CC=O + [H] | 401
- trifluoromethyl: CCC(CC=O)C(F)(F)F | C[CH]C(CC=O)C(F)(F)F + [H] | 411
- 2-furyl: CCC(CC=O)c1ccco1 | C[CH]C(CC=O)c1ccco1 + [H] | 418

- carboxymethyl: C#CCCC(O)CC(=O)O | C#CC[CH2] + O=C(O)C[CH]O | 370
- methylsulfonyl: C#CCCC(O)S(C)(=O)=O | C#CC[CH2] + CS(=O)(=O)[CH]O | 364
- amino: C#CCCC(N)O | C#CC[CH2] + N[CH]O | 368
- ethyl: C#CCCC(O)CC | C#CC[CH2] + CC[CH]O | 369
- aminomethyl: C#CCCC(O)CN | C#CC[CH2] + NC[CH]O | 364
- phenoxy: C#CCCC(O)Oc1ccccc1 | C#CC[CH2] + O[CH]Oc1ccccc1 | 382
- H: C#CCCCO | C#CC[CH2] + [CH2]O | 368
- fluoromethyl: C#CCCC(O)CF | C#CC[CH2] + O[CH]CF | 369